**Interaction energies, calculated (gas phase, molecules kept rigid in the shapes that they have in contact, zero with the same shapes far apart, machine-learned potential, ±0.1 kcal/mol)**

**NCN=C=S and C#C (acetylene), S···C**

distance (Å)	interaction energy (kcal/mol)
3.43	-3.2
3.63	-4.4
3.83	-4.7
4.03	-4.5
4.23	-4.1
4.53	-3.3
4.83	-2.6
5.33	-1.6
5.83	-0.9
6.83	-0.3
7.83	-0.1
9.83	0.0

**C#CCC(F)F and CN(C)C (trimethylamine), C···N**

distance (Å)	interaction energy (kcal/mol)
2.91	-1.9
3.11	-4.3
3.31	-4.8
3.51	-4.5
3.71	-4.0
4.01	-3.0
4.31	-2.2
4.81	-1.3
5.31	-0.8
6.31	-0.3
7.31	-0.2
9.31	-0.1

**N#CCC[P@@H]O and Nc1ccccc1 (aniline), P···C**

distance (Å)	interaction energy (kcal/mol)
2.90	-5.8
3.10	-9.2
3.30	-10.1
3.50	-9.6
3.70	-8.6
4.00	-6.9
4.30	-5.3
4.80	-3.4
5.30	-2.2
6.30	-1.0
7.30	-0.5
9.30	-0.2

**C=C/C=C/O and CN(C)C (trimethylamine), H···N**

distance (Å)	interaction energy (kcal/mol)
1.38	-3.9
1.58	-10.7
1.78	-12.1
1.98	-11.3
2.18	-9.8
2.48	-7.4
2.78	-5.4
3.28	-3.1
3.78	-1.9
4.78	-0.8
5.78	-0.4
7.78	-0.1

**CCC(=N)CCl and C#N (hydrogen cyanide), N···H**

distance (Å)	interaction energy (kcal/mol)
1.70	-3.1
1.90	-5.9
2.10	-6.5
2.30	-6.1
2.50	-5.4
2.80	-4.3
3.10	-3.3
3.60	-2.1
4.10	-1.4
5.10	-0.7
6.10	-0.4
8.10	-0.2

**O[C@@H](Cl)CS and CBr (bromomethane), H···Br**

distance (Å)	interaction energy (kcal/mol)
2.17	-3.0
2.37	-5.4
2.57	-6.0
2.77	-5.7
2.97	-5.0
3.27	-3.9
3.57	-2.9
4.07	-1.8
4.57	-1.1
5.57	-0.4
6.57	-0.2
8.57	-0.1